Conformers (calculated, isolated molecules, atoms numbered as in the SMILES, hydrogens last, ±0.004 eV)

C1CN[C@@H]2CCC[C@@]2(O[C@H]2NCCS2)C1:

conformer: shape, relative energy (eV)
1: C7-C8-O9-C10 72°; C8-O9-C10-N11 102°; C5 on C4 equatorial; C7 on C8 equatorial; O9 on C8 axial, 0.000
2: C7-C8-O9-C10 61°; C8-O9-C10-N11 145°; C5 on C4 equatorial; C7 on C8 equatorial; O9 on C8 axial, 0.010
3: C7-C8-O9-C10 40°; C8-O9-C10-N11 64°; C5 on C4 equatorial; C7 on C8 equatorial; O9 on C8 axial, 0.057
4: C7-C8-O9-C10 -168°; C8-O9-C10-N11 146°; C5 on C4 equatorial; C7 on C8 equatorial; O9 on C8 axial, 0.101
5: C7-C8-O9-C10 44°; C8-O9-C10-N11 -79°; C5 on C4 equatorial; C7 on C8 equatorial; O9 on C8 axial, 0.128

C1CN[C@@H]2CCC[C@]2(O[C@@H]2NCCS2)C1:

1: C7-C8-O9-C10 -61°; C8-O9-C10-N11 -143°; C5 on C4 equatorial; C7 on C8 axial; O9 on C8 equatorial, 0.000
2: C7-C8-O9-C10 -60°; C8-O9-C10-N11 -115°, 0.121
3: C7-C8-O9-C10 43°; C8-O9-C10-N11 -136°; C5 on C4 equatorial; C7 on C8 axial; O9 on C8 equatorial, 0.126
4: C7-C8-O9-C10 62°; C8-O9-C10-N11 -118°, 0.126
5: C7-C8-O9-C10 -61°; C8-O9-C10-N11 -95°, 0.143